# Computed proton affinities (gas phase, 298.15 K, from a machine-learned potential, ±0.02 eV)

## CC(=O)Nc1cncc(Br)c1

{"ion_formed": "CC(=O)Nc1c[nH+]cc(Br)c1", "atom": "N", "proton_affinity_ev": 9.638}
{"ion_formed": "CC(=[OH+])Nc1cncc(Br)c1", "atom": "O", "proton_affinity_ev": 8.850}

## CC(=O)Nc1cncc(C(=O)O)c1

{"ion_formed": "CC(=O)Nc1c[nH+]cc(C(=O)O)c1", "atom": "N", "proton_affinity_ev": 9.711}
{"ion_formed": "CC(=[OH+])Nc1cncc(C(=O)O)c1", "atom": "O", "proton_affinity_ev": 8.914}
{"ion_formed": "CC(=O)Nc1cncc(C(O)=[OH+])c1", "atom": "O", "proton_affinity_ev": 8.568}

## CC(=O)Nc1cncc(C(C)(C)C)c1

{"ion_formed": "CC(=O)Nc1c[nH+]cc(C(C)(C)C)c1", "atom": "N", "proton_affinity_ev": 10.053}
{"ion_formed": "CC(=[OH+])Nc1cncc(C(C)(C)C)c1", "atom": "O", "proton_affinity_ev": 9.190}

## CC(=O)Nc1cncc(C(C)=O)c1

{"ion_formed": "CC(=O)Nc1c[nH+]cc(C(C)=O)c1", "atom": "N", "proton_affinity_ev": 9.727}
{"ion_formed": "CC(=O)c1cncc(NC(C)=[OH+])c1", "atom": "O", "proton_affinity_ev": 8.951}
{"ion_formed": "CC(=O)Nc1cncc(C(C)=[OH+])c1", "atom": "O", "proton_affinity_ev": 8.844}